Electron affinities of radicals, computed (isolated molecules, 298.15 K, machine-learned potential, ±0.02 eV)

radical,anion,electron affinity (eV)
[NH]Cc1coc(C(=O)O)n1,[NH-]Cc1coc(C(=O)O)n1,1.410
O=C([CH]O)NCc1ccncc1,O=C([CH-]O)NCc1ccncc1,1.411
[O]CC(=O)NCc1ccncc1,O=C(C[O-])NCc1ccncc1,2.835
CSC1=Nc2ccc(-c3ccccc3)cc2[N]1,CSc1nc2ccc(-c3ccccc3)cc2[n-]1,3.130
O=C(CO)[N]Cc1ccncc1,O=C(CO)[N-]Cc1ccncc1,3.469
NCc1coc(C([O])=O)n1,NCc1coc(C(=O)[O-])n1,3.959